## Reaction energies (computed, gas phase, 298.15 K, machine-learned potential, ±3 kJ/mol)

reaction                                                                           type                                             heat of reaction (kJ/mol)  Gibbs energy of reaction (kJ/mol)
CNc1ccnc(S)c1 + nitric acid, O[N+](=O)[O-] → CNc1cc(S)ncc1[N+](=O)[O-] + water, O  nitration of the aromatic ring with nitric acid  -134                       -127
CNc1ccnc(S)c1 + chlorine, ClCl → Sc1cc(NCCl)ccn1 + hydrogen chloride, Cl           chlorination of a saturated carbon               -129                       -126
CNc1ccncc1 + chlorine, ClCl → CNc1ccnc(Cl)c1 + hydrogen chloride, Cl               chlorination of the aromatic ring                -132                       -130
CNc1ccncc1 + nitric acid, O[N+](=O)[O-] → CNc1ccncc1[N+](=O)[O-] + water, O        nitration of the aromatic ring with nitric acid  -134                       -127